## Enthalpies of isomers, computed (isolated molecules, 298.15 K, ±0.9 kJ/mol)

### C9H18OS

| isomer | ΔH relative to the lowest isomer listed (kJ/mol) |
| --- | --- |
| CS[C@@H]1CCC[C@H](C(C)C)O1 | 3 |
| CS[C@@H]1CCC[C@@H](C(C)C)O1 | 0 |

### C10H15F3O

| isomer | ΔH relative to the lowest isomer listed (kJ/mol) |
| --- | --- |
| CC(C)(C)CC(=O)/C=C\CC(F)(F)F | 2 |
| CC(C)(C)CC(=O)/C=C/CC(F)(F)F | 0 |

### C9H10BClO2

| isomer | ΔH relative to the lowest isomer listed (kJ/mol) |
| --- | --- |
| C/C(=C/B(O)O)c1ccc(Cl)cc1 | 0 |
| C/C(=C\B(O)O)c1ccc(Cl)cc1 | 3 |

### C9H14O2

| isomer | ΔH relative to the lowest isomer listed (kJ/mol) |
| --- | --- |
| CC(=O)/C=C\[C@@H](C=O)C(C)C | 4 |
| CC(=O)/C=C/[C@@H](C=O)C(C)C | 0 |